**Proton affinities of CCC(=NC)C(C)=O, calculated (isolated molecules, 298.15 K, machine-learned potential, ±1.9 kJ/mol)**

ion formed: atom | proton affinity (kJ/mol)
CCC(=[NH+]C)C(C)=O: N | 935.1